# Calculated tautomeric equilibria (gas phase, 298.15 K, ±0.03 eV)

tautomer A,tautomer B,ΔH (A to B) (eV),ΔG (A to B) (eV)
C=Cc1ccc2c(c1)=NCC=2S,C=Cc1ccc2c(S)c[nH]c2c1,-1.023,-1.009
C=Cc1ccc2c(c1)NCC2=S,C=Cc1ccc2c(S)c[nH]c2c1,-0.360,-0.379
CC(O)=Nc1c[nH]c2cc(Br)ccc12,CC(=O)Nc1c[nH]c2cc(Br)ccc12,-0.489,-0.508
C=C(O)Nc1c[nH]c2cc(Br)ccc12,CC(=O)Nc1c[nH]c2cc(Br)ccc12,-1.099,-1.117
CC(O)=Nc1c[nH]c2cc(C(C)(C)C)ccc12,CC(=O)Nc1c[nH]c2cc(C(C)(C)C)ccc12,-0.493,-0.521
C=C(O)Nc1c[nH]c2cc(C(C)(C)C)ccc12,CC(=O)Nc1c[nH]c2cc(C(C)(C)C)ccc12,-1.110,-1.127
C=C(O)Nc1c[nH]c2cc(C(F)(F)F)ccc12,CC(=O)Nc1c[nH]c2cc(C(F)(F)F)ccc12,-1.101,-1.120
CC(O)=Nc1c[nH]c2cc(C(F)(F)F)ccc12,CC(=O)Nc1c[nH]c2cc(C(F)(F)F)ccc12,-0.502,-0.526